Isomers, computed (isolated molecules, 298.15 K):

C14H11F2NO (±3 kJ/mol):

isomer                           ΔH relative to the lowest isomer listed (kJ/mol)
O=C(Nc1ccccc1)c1ccc(C(F)F)cc1    0
O/N=C(\Cc1ccc(F)cc1)c1ccc(F)cc1  200

C21H28N2O (±1.4 kJ/mol):

isomer                                                          ΔH relative to the lowest isomer listed (kJ/mol)
C[C@@H](c1ccc[nH]1)[C@@]12CCCC[C@@H]1CCC[C@@H]2C(=O)c1cc[nH]c1  0
C[C@@H](c1ccc[nH]1)[C@@]12CCCC[C@H]1CCC[C@H]2C(=O)c1cc[nH]c1    4
C[C@@H](c1ccc[nH]1)[C@]12CCCC[C@@H]1CCC[C@H]2C(=O)c1cc[nH]c1    38
C[C@@H](c1ccc[nH]1)[C@]12CCCC[C@@H]1CCC[C@@H]2C(=O)c1cc[nH]c1   42

C12H13NO (±3 kJ/mol):

isomer                           ΔH relative to the lowest isomer listed (kJ/mol)
C=C[C@@H]1C(=O)N[C@H]1Cc1ccccc1  0
CC(=O)NCC#CCc1ccccc1             47
CO[C@@H]1CC[C@H]1c1ccc(C#N)cc1   52
CC(=O)C=C=CCc1ccc(N)cc1          57
C#C[C@@H]1Cc2cc(OCC)cnc2C1       122

C7H12NO3P (±0.9 kJ/mol):

isomer                     ΔH relative to the lowest isomer listed (kJ/mol)
CP(C)CC(=O)/C=C(\O)C(N)=O  0
CP(C)CC(=O)/C=C(/O)C(N)=O  16

C4H7O4P (±0.8 kJ/mol):

isomer              ΔH relative to the lowest isomer listed (kJ/mol)
C=C/C=C\OP(=O)(O)O  0
C=C/C=C/OP(=O)(O)O  1

C6H10BNO5 (±1 kJ/mol):

isomer                    ΔH relative to the lowest isomer listed (kJ/mol)
CC(=O)C/C=N\OC(=O)CB(O)O  0
CC(=O)C/C=N/OC(=O)CB(O)O  3

C11H14FNO (±1 kJ/mol):

isomer                                   ΔH relative to the lowest isomer listed (kJ/mol)
C#C[C@@H]1CCC[C@@H](F)[C@H]1/C=C\C=N\O   0
C#C[C@@H]1CCC[C@@H](F)[C@@H]1/C=C/C=N/O  1
C#C[C@@H]1CCC[C@@H](F)[C@H]1/C=C\C=N/O   4
C#C[C@@H]1CCC[C@@H](F)[C@@H]1/C=C\C=N/O  6

C7H10N2O3 (±2 kJ/mol):

isomer                               ΔH relative to the lowest isomer listed (kJ/mol)
CC(=O)N[C@@H](CCC#N)C(=O)O           0
CC(=O)CC[C@@](N)(C#N)C(=O)O          72
COC(=O)CC(=O)N(C)CC#N                107
C#CCCNC(=O)[C@@H](N)C(=O)O           158
C#CCNC(=O)NCOC(C)=O                  173
CC(=O)N/N=C/C=C\OC(C)=O              174
C#C[C@@H](N)C(=O)NCOC(C)=O           200
C#C[C@@H](N)C(=O)OCNC(C)=O           210
C#CCOC(=O)[C@@H](N)NC(C)=O           222
COC(=O)c1cc(N(C)C)no1                263
C=CO/N=C/[C@@]1(NC(C)=O)CO1          411
C=C[C@@H](N/C=C\[N+](=O)[O-])C(C)=O  456